## Dissociation curves, calculated (isolated molecules, molecules kept rigid in the shapes that they have in contact, zero with the same shapes far apart, ±0.4 kJ/mol)

### CCN=C=N and c1ccncc1, H···N

| distance (Å) | interaction energy (kJ/mol) |
| --- | --- |
| 1.56 | -10.7 |
| 1.76 | -25.7 |
| 1.96 | -29.0 |
| 2.16 | -27.3 |
| 2.36 | -23.8 |
| 2.66 | -18.1 |
| 2.96 | -13.4 |
| 3.46 | -8.1 |
| 3.96 | -5.0 |
| 4.96 | -2.3 |
| 5.96 | -1.1 |
| 7.96 | -0.5 |

### CSC and C1=CCC=C1, S···C

| distance (Å) | interaction energy (kJ/mol) |
| --- | --- |
| 3.47 | -6.6 |
| 3.67 | -13.8 |
| 3.87 | -15.4 |
| 4.07 | -14.5 |
| 4.27 | -12.7 |
| 4.57 | -9.7 |
| 4.87 | -7.1 |
| 5.37 | -4.2 |
| 5.87 | -2.6 |
| 6.87 | -1.0 |
| 7.87 | -0.5 |
| 9.87 | -0.2 |

### C[Si](C)(C)C[SiH3] and c1cnc[nH]1, Si···N

| distance (Å) | interaction energy (kJ/mol) |
| --- | --- |
| 3.50 | -10.0 |
| 3.70 | -16.6 |
| 3.90 | -18.1 |
| 4.10 | -17.2 |
| 4.30 | -15.3 |
| 4.60 | -12.1 |
| 4.90 | -9.2 |
| 5.40 | -5.7 |
| 5.90 | -3.6 |
| 6.90 | -1.5 |
| 7.90 | -0.7 |
| 9.90 | -0.2 |